A distorted molecule: computed positions (nm) and forces (kJ/mol/nm, ±9); atoms in the order of the SMILES, hydrogens last

COc1ccc(C/C=C\Oc2ccccc2)cc1

Energy above the relaxed shape: 230.9 kJ/mol

34
positions, forces
C -0.1411 -0.4776 -0.3081 1262 -861 520
O -0.0796 -0.3495 -0.2939 -588 -616 -238
C -0.1131 -0.2769 -0.1838 2613 1801 -1751
C -0.0505 -0.1519 -0.1760 1824 2915 -809
C -0.0663 -0.0623 -0.0649 -886 -3650 -1771
C -0.1499 -0.1113 0.0363 216 2467 717
C -0.1654 -0.0166 0.1581 -2815 1025 -2011
C -0.0460 -0.0091 0.2381 2426 -1398 1772
C 0.0419 0.0931 0.2435 -1790 -669 100
O 0.0036 0.2131 0.1818 1486 -1084 904
C 0.1116 0.2773 0.1261 -346 154 -1880
C 0.0811 0.4154 0.1002 6836 -1313 -2359
C 0.1923 0.4885 0.0325 -2955 -2304 1626
C 0.3076 0.4186 -0.0107 -829 7497 -389
C 0.3260 0.2961 0.0155 437 -9012 1056
C 0.2262 0.2062 0.0722 -1176 6114 604
C -0.2174 -0.2302 0.0219 240 203 2628
C -0.1868 -0.3147 -0.0804 -2263 -2259 315
H -0.1133 -0.5434 -0.2212 162 403 -783
H -0.2492 -0.4754 -0.3012 -276 339 -605
H -0.0993 -0.5214 -0.4035 -773 535 1095
H 0.0197 -0.1131 -0.2613 -1466 -1085 1437
H -0.0197 0.0325 -0.0634 446 715 140
H -0.1989 0.0889 0.1199 798 -1761 564
H -0.2537 -0.0521 0.2127 304 6 301
H -0.0172 -0.1061 0.2946 -358 1728 -886
H 0.1322 0.0866 0.3049 -234 501 -419
H -0.0047 0.4572 0.1339 -2278 1224 897
H 0.1782 0.5935 0.0240 217 636 -410
H 0.3892 0.4810 -0.0488 -325 -347 -127
H 0.4170 0.2410 -0.0139 -287 648 55
H 0.2426 0.1080 0.0924 453 -2474 323
H -0.2748 -0.2661 0.1101 174 225 -882
H -0.2328 -0.4114 -0.0859 -245 -305 265